Calculated conformers (gas phase, atoms numbered as in the SMILES, hydrogens last, machine-learned potential, ±0.4 kJ/mol):

O[C@@H](/C=C\c1ccccc1)c1cccs1:

conformer: shape, energy above the lowest (kJ/mol)
1: H16-O1-C2-C3 -169°; O1-C2-C3-C4 -135°; C3-C4-C5-C6 -42°; O1-C2-C11-C12 109°, 0.00
2: H16-O1-C2-C3 55°; O1-C2-C3-C4 -130°; C3-C4-C5-C6 -41°; O1-C2-C11-C12 114°, 1.80
3: H16-O1-C2-C3 -165°; O1-C2-C3-C4 -100°; C3-C4-C5-C6 -143°; O1-C2-C11-C12 -48°, 2.63

O[C@@H](/C=C/c1ccco1)C1CCC1:

1: H14-O1-C2-C3 51°; O1-C2-C3-C4 -122°; C3-C4-C5-C6 178°; O1-C2-C10-C11 50°, 0.00
2: H14-O1-C2-C3 61°; O1-C2-C3-C4 14°; C3-C4-C5-C6 -179°; O1-C2-C10-C11 53°, 0.28
3: H14-O1-C2-C3 50°; O1-C2-C3-C4 -124°; C3-C4-C5-C6 -180°; O1-C2-C10-C11 -71°, 3.23
4: H14-O1-C2-C3 -169°; O1-C2-C3-C4 -125°; C3-C4-C5-C6 -177°; O1-C2-C10-C11 66°, 3.28
5: H14-O1-C2-C3 -66°; O1-C2-C3-C4 -6°; C3-C4-C5-C6 -180°; O1-C2-C10-C11 161°, 4.50

O[C@@H](/C=C\c1ccco1)C1CCC1:

1: H14-O1-C2-C3 67°; O1-C2-C3-C4 -80°; C3-C4-C5-C6 -168°; O1-C2-C10-C11 53°, 0.00
2: H14-O1-C2-C3 67°; O1-C2-C3-C4 -81°; C3-C4-C5-C6 -169°; O1-C2-C10-C11 67°, 0.12
3: H14-O1-C2-C3 61°; O1-C2-C3-C4 -142°; C3-C4-C5-C6 171°; O1-C2-C10-C11 -53°, 0.83
4: H14-O1-C2-C3 60°; O1-C2-C3-C4 -144°; C3-C4-C5-C6 177°; O1-C2-C10-C11 -178°, 2.95
5: H14-O1-C2-C3 67°; O1-C2-C3-C4 -79°; C3-C4-C5-C6 -170°; O1-C2-C10-C11 -49°, 2.98

O[C@@H](/C=C/c1ccco1)Oc1ccccc1:

1: H17-O1-C2-C3 -51°; O1-C2-C3-C4 125°; C3-C4-C5-C6 180°; O1-C2-O10-C11 75°; C2-O10-C11-C12 165°, 0.00
2: H17-O1-C2-C3 -59°; O1-C2-C3-C4 -17°; C3-C4-C5-C6 -179°; O1-C2-O10-C11 73°; C2-O10-C11-C12 169°, 1.24
3: H17-O1-C2-C3 -53°; O1-C2-C3-C4 -109°; C3-C4-C5-C6 179°; O1-C2-O10-C11 75°; C2-O10-C11-C12 166°, 4.24

O[C@@H](/C=C/c1cccs1)C(F)F:

1: H13-O1-C2-C3 177°; O1-C2-C3-C4 -1°; C3-C4-C5-C6 176°; O1-C2-C10-F11 177°, 0.00
2: H13-O1-C2-C3 -58°; O1-C2-C3-C4 -14°; C3-C4-C5-C6 176°; O1-C2-C10-F11 -66°, 3.66
3: H13-O1-C2-C3 -176°; O1-C2-C3-C4 -129°; C3-C4-C5-C6 -176°; O1-C2-C10-F11 173°, 3.89
4: H13-O1-C2-C3 177°; O1-C2-C3-C4 0°; C3-C4-C5-C6 0°; O1-C2-C10-F11 177°, 4.64
5: H13-O1-C2-C3 69°; O1-C2-C3-C4 10°; C3-C4-C5-C6 -178°; O1-C2-C10-F11 -176°, 7.43

O[C@@H](/C=C/c1cccs1)c1ccc(Cl)cc1:

1: H17-O1-C2-C3 50°; O1-C2-C3-C4 -117°; C3-C4-C5-C6 -177°; O1-C2-C10-C11 -10°, 0.00
2: H17-O1-C2-C3 -173°; O1-C2-C3-C4 1°; C3-C4-C5-C6 175°; O1-C2-C10-C11 123°, 1.33
3: H17-O1-C2-C3 177°; O1-C2-C3-C4 134°; C3-C4-C5-C6 178°; O1-C2-C10-C11 137°, 2.61
4: H17-O1-C2-C3 50°; O1-C2-C3-C4 -119°; C3-C4-C5-C6 8°; O1-C2-C10-C11 -15°, 4.27
5: H17-O1-C2-C3 58°; O1-C2-C3-C4 9°; C3-C4-C5-C6 178°; O1-C2-C10-C11 -41°, 5.10